Conformers (calculated, gas phase, atoms numbered as in the SMILES, hydrogens last, ±0.4 kJ/mol)

CC(=O)N[C@]1(Cl)SCCCC[C@H]1/C=C\c1csc(Br)c1B(O)O

| conformer | shape | energy above the lowest (kJ/mol) |
| --- | --- | --- |
| 1 | C1-C2-N4-C5 -178°; C2-N4-C5-Cl6 173°; C11-C12-C13-C14 -136°; C13-C14-C15-C16 60°; C18-C20-B21-O22 -144° | 0.00 |
| 2 | C1-C2-N4-C5 166°; C2-N4-C5-Cl6 -45°; C11-C12-C13-C14 -105°; C13-C14-C15-C16 -68°; C18-C20-B21-O22 164° | 18.88 |
| 3 | C1-C2-N4-C5 -167°; C2-N4-C5-Cl6 176°; C11-C12-C13-C14 -135°; C13-C14-C15-C16 65°; C18-C20-B21-O22 138° | 19.64 |
| 4 | C1-C2-N4-C5 172°; C2-N4-C5-Cl6 -42°; C11-C12-C13-C14 -114°; C13-C14-C15-C16 51°; C18-C20-B21-O22 -149° | 38.23 |
| 5 | C1-C2-N4-C5 166°; C2-N4-C5-Cl6 -61°; C11-C12-C13-C14 -104°; C13-C14-C15-C16 -45°; C18-C20-B21-O22 -13° | 38.29 |

CC(=O)N[C@]1(Cl)SCCCC[C@@H]1/C=C/c1csc(Br)c1B(O)O

| conformer | shape | energy above the lowest (kJ/mol) |
| --- | --- | --- |
| 1 | C1-C2-N4-C5 177°; C2-N4-C5-Cl6 -65°; C11-C12-C13-C14 114°; C13-C14-C15-C16 -32°; C18-C20-B21-O22 -10° | 0.00 |
| 2 | C1-C2-N4-C5 177°; C2-N4-C5-Cl6 -77°; C11-C12-C13-C14 -99°; C13-C14-C15-C16 38°; C18-C20-B21-O22 -176° | 0.73 |
| 3 | C1-C2-N4-C5 178°; C2-N4-C5-Cl6 -74°; C11-C12-C13-C14 -105°; C13-C14-C15-C16 -33°; C18-C20-B21-O22 170° | 1.48 |
| 4 | C1-C2-N4-C5 -32°; C2-N4-C5-Cl6 172°; C11-C12-C13-C14 132°; C13-C14-C15-C16 18°; C18-C20-B21-O22 -130°; hydrogen bond O22-H···O3 1.80 Å | 11.27 |
| 5 | C1-C2-N4-C5 179°; C2-N4-C5-Cl6 -75°; C11-C12-C13-C14 -102°; C13-C14-C15-C16 -27°; C18-C20-B21-O22 150° | 25.04 |

CC(=O)N[C@]1(Cl)SCCCC[C@@H]1/C=C\c1csc(Br)c1B(O)O

| conformer | shape | energy above the lowest (kJ/mol) |
| --- | --- | --- |
| 1 | C1-C2-N4-C5 175°; C2-N4-C5-Cl6 -68°; C11-C12-C13-C14 81°; C13-C14-C15-C16 66°; C18-C20-B21-O22 -158° | 0.00 |
| 2 | C1-C2-N4-C5 164°; C2-N4-C5-Cl6 -56°; C11-C12-C13-C14 130°; C13-C14-C15-C16 -63°; C18-C20-B21-O22 151° | 6.15 |
| 3 | C1-C2-N4-C5 -175°; C2-N4-C5-Cl6 56°; C11-C12-C13-C14 113°; C13-C14-C15-C16 -67°; C18-C20-B21-O22 -14° | 13.46 |
| 4 | C1-C2-N4-C5 -179°; C2-N4-C5-Cl6 57°; C11-C12-C13-C14 88°; C13-C14-C15-C16 74°; C18-C20-B21-O22 -160° | 24.12 |
| 5 | C1-C2-N4-C5 -173°; C2-N4-C5-Cl6 155°; C11-C12-C13-C14 108°; C13-C14-C15-C16 49°; C18-C20-B21-O22 23° | 54.94 |